## Calculated heats of reaction (isolated molecules, 298.15 K, ±3 kJ/mol)

reaction	type	heat of reaction (kJ/mol)
CC(C=O)NC(=O)c1ccccc1 + chlorine, ClCl → CC(Cl)(C=O)NC(=O)c1ccccc1 + hydrogen chloride, Cl	chlorination of a saturated carbon	-121.1
CC(C=O)NC(=O)c1ccccc1 + hydrogen, [H][H] → CC(CO)NC(=O)c1ccccc1	hydrogenation of the C=O bond	-73.2
CC(CO)NC(=O)c1ccccc1 + methane, C → ethane, CC + O=C(NCCO)c1ccccc1	exchange of groups with methane	21.8
CC(CO)NC(=O)c1ccccc1 → C=C(C)NC(=O)c1ccccc1 + water, O	loss of water	32.7
CC(Cc1ccccc1)NC(=O)c1ccccc1 + methane, C → CC(C)NC(=O)c1ccccc1 + toluene, Cc1ccccc1	exchange of groups with methane	18.1
CC(Cc1ccccc1)NC(=O)c1ccccc1 + water, O → CC(N)Cc1ccccc1 + benzoic acid, O=C(O)c1ccccc1	hydrolysis of the C(=O)-N bond	23.8
CC(F)NC(=O)c1ccccc1 + chlorine, ClCl → O=C(NC(F)CCl)c1ccccc1 + hydrogen chloride, Cl	chlorination of a saturated carbon	-111.9
CC(F)NC(=O)c1ccccc1 + chlorine, ClCl → CC(F)(Cl)NC(=O)c1ccccc1 + hydrogen chloride, Cl	chlorination of a saturated carbon	-118.5
CC(N)NC(=O)c1ccccc1 + chlorine, ClCl → NC(CCl)NC(=O)c1ccccc1 + hydrogen chloride, Cl	chlorination of a saturated carbon	-116.4
CC(N)NC(=O)c1ccccc1 + chlorine, ClCl → CC(N)NC(=O)c1cccc(Cl)c1 + hydrogen chloride, Cl	chlorination of the aromatic ring	-121.2
CC(NC(=O)c1ccccc1)C(N)=O + chlorine, ClCl → CC(NC(=O)c1cccc(Cl)c1)C(N)=O + hydrogen chloride, Cl	chlorination of the aromatic ring	-120.4
CC(NC(=O)c1ccccc1)C(N)=O + water, O → CC(N)C(N)=O + benzoic acid, O=C(O)c1ccccc1	hydrolysis of the C(=O)-N bond	23.8
CC(NC(=O)c1ccccc1)[N+](=O)[O-] + chlorine, ClCl → CC(NC(=O)c1ccc(Cl)cc1)[N+](=O)[O-] + hydrogen chloride, Cl	chlorination of the aromatic ring	-121.4
CC(NC(=O)c1ccccc1)[N+](=O)[O-] + chlorine, ClCl → CC(Cl)(NC(=O)c1ccccc1)[N+](=O)[O-] + hydrogen chloride, Cl	chlorination of a saturated carbon	-97.5
CC(S)NC(=O)c1ccccc1 + nitric acid, O[N+](=O)[O-] → CC(S)NC(=O)c1cccc([N+](=O)[O-])c1 + water, O	nitration of the aromatic ring with nitric acid	-124.7
CC(S)NC(=O)c1ccccc1 + chlorine, ClCl → O=C(NC(S)CCl)c1ccccc1 + hydrogen chloride, Cl	chlorination of a saturated carbon	-112.4